Conformers, calculated (isolated molecules, atoms numbered as in the SMILES, hydrogens last, ±0.1 kcal/mol):

C[C@@H]1CC[C@@H](C[C@@H]2C[C@H](S(=O)(=O)CB(O)O)[C@@H]3C[C@H](C)CC[C@H]23)C1:

conformer	shape	ΔE (kcal/mol)
1	C4-C5-C6-C7 -173°; C5-C6-C7-C8 -74°; C8-C9-S10-O11 -47°; C9-S10-C13-B14 -76°; S10-C13-B14-O15 -35°; C9 on C17 equatorial; C20 on C19 equatorial; C7 on C23 axial; hydrogen bond O15-H···O11 1.90 Å	0.00
2	C4-C5-C6-C7 -168°; C5-C6-C7-C8 -73°; C8-C9-S10-O11 -45°; C9-S10-C13-B14 167°; S10-C13-B14-O15 150°; C9 on C17 equatorial; C20 on C19 equatorial; C7 on C23 axial; hydrogen bond O16-H···O12 1.95 Å	0.54
3	C4-C5-C6-C7 51°; C5-C6-C7-C8 -80°; C8-C9-S10-O11 -176°; C9-S10-C13-B14 168°; S10-C13-B14-O15 -34°; C9 on C17 equatorial; C20 on C19 equatorial; C7 on C23 axial; hydrogen bond O15-H···O11 1.95 Å	2.10
4	C4-C5-C6-C7 55°; C5-C6-C7-C8 -82°; C8-C9-S10-O11 -42°; C9-S10-C13-B14 70°; S10-C13-B14-O15 -151°; C9 on C17 equatorial; C20 on C19 equatorial; C7 on C23 axial; hydrogen bond O16-H···O12 1.90 Å	2.58
5	C4-C5-C6-C7 51°; C5-C6-C7-C8 -79°; C8-C9-S10-O11 -58°; C9-S10-C13-B14 -166°; S10-C13-B14-O15 -148°; C9 on C17 equatorial; C20 on C19 equatorial; C7 on C23 axial; hydrogen bond O16-H···O12 1.95 Å	5.83

C[C@@H]1CC[C@@H](C[C@H]2C[C@@H](S(=O)(=O)CB(O)O)[C@@H]3C[C@H](C)CC[C@@H]23)C1:

conformer	shape	ΔE (kcal/mol)
1	C4-C5-C6-C7 180°; C5-C6-C7-C8 66°; C8-C9-S10-O11 176°; C9-S10-C13-B14 167°; S10-C13-B14-O15 -34°; C9 on C17 equatorial; C20 on C19 equatorial; C7 on C23 equatorial; hydrogen bond O15-H···O12 1.94 Å	0.00
2	C4-C5-C6-C7 177°; C5-C6-C7-C8 61°; C8-C9-S10-O11 -56°; C9-S10-C13-B14 171°; S10-C13-B14-O15 -38°; C9 on C17 equatorial; C20 on C19 equatorial; C7 on C23 equatorial; hydrogen bond O15-H···O12 1.96 Å	4.67
3	C4-C5-C6-C7 -67°; C5-C6-C7-C8 159°; C8-C9-S10-O11 177°; C9-S10-C13-B14 167°; S10-C13-B14-O15 -35°; C9 on C17 equatorial; C20 on C19 equatorial; C7 on C23 equatorial; hydrogen bond O15-H···O12 1.94 Å	5.02
4	C4-C5-C6-C7 -82°; C5-C6-C7-C8 71°; C8-C9-S10-O11 50°; C9-S10-C13-B14 -76°; S10-C13-B14-O15 67°; C9 on C17 equatorial; C20 on C19 equatorial; C7 on C23 equatorial	8.38

CS(=O)(=O)CNC(=O)c1cccc(C#N)c1:

conformer	shape	ΔE (kcal/mol)
1	C1-S2-C5-N6 -72°; S2-C5-N6-C7 96°; C5-N6-C7-O8 4°; N6-C7-C9-C10 160°	0.00
2	C1-S2-C5-N6 -71°; S2-C5-N6-C7 98°; C5-N6-C7-O8 8°; N6-C7-C9-C10 29°	0.10
3	C1-S2-C5-N6 -70°; S2-C5-N6-C7 98°; C5-N6-C7-O8 5°; N6-C7-C9-C10 -159°	0.22

C=CC[C@@H](C=O)CC(N)=O:

conformer	shape	ΔE (kcal/mol)
1	C1-C2-C3-C4 -109°; C2-C3-C4-C5 172°; C3-C4-C5-O6 127°; C3-C4-C7-C8 -45°; C4-C7-C8-N9 -83°; hydrogen bond N9-H···O6 2.12 Å	0.00
2	C1-C2-C3-C4 -121°; C2-C3-C4-C5 68°; C3-C4-C5-O6 129°; C3-C4-C7-C8 -46°; C4-C7-C8-N9 -85°; hydrogen bond N9-H···O6 2.14 Å	0.79
3	C1-C2-C3-C4 115°; C2-C3-C4-C5 -66°; C3-C4-C5-O6 127°; C3-C4-C7-C8 157°; C4-C7-C8-N9 91°; hydrogen bond N9-H···O6 2.16 Å	0.95
4	C1-C2-C3-C4 -118°; C2-C3-C4-C5 -70°; C3-C4-C5-O6 -4°; C3-C4-C7-C8 66°; C4-C7-C8-N9 -132°	1.17
5	C1-C2-C3-C4 -119°; C2-C3-C4-C5 68°; C3-C4-C5-O6 128°; C3-C4-C7-C8 71°; C4-C7-C8-N9 -161°	1.51

C1C[C@@H]2CCC[C@]23COCC[C@@H]3C1:

conformer	shape	ΔE (kcal/mol)
1	C4 on C3 equatorial; C6 on C7 equatorial; C8 on C7 axial; C11 on C12 equatorial; C6 on C7 axial; C3 on C7 equatorial; C13 on C12 axial	0.00
2	differs in other angles	5.02

CC(C)(C)/C(O)=C\C(=O)C[Si](C)(C)C:

conformer	shape	ΔE (kcal/mol)
1	C1-C2-C5-O6 -122°; C2-C5-O6-H24 -179°; C5-C7-C8-O9 6°; C7-C8-C10-Si11 90°; C8-C10-Si11-C12 -64°	0.00
2	C1-C2-C5-O6 120°; C2-C5-O6-H24 180°; C5-C7-C8-O9 -3°; C7-C8-C10-Si11 -89°; C8-C10-Si11-C12 64°	0.00
3	C1-C2-C5-O6 0°; C2-C5-O6-H24 1°; C5-C7-C8-O9 1°; C7-C8-C10-Si11 90°; C8-C10-Si11-C12 179°	0.68
4	C1-C2-C5-O6 -4°; C2-C5-O6-H24 2°; C5-C7-C8-O9 8°; C7-C8-C10-Si11 91°; C8-C10-Si11-C12 61°	0.71